Calculated positions (Å) and forces (kJ/mol/Å, ±0.9), a distorted molecule. Atoms in the order of the SMILES, hydrogens last

**C=CCC(=O)C(=O)CCF**

Energy above the relaxed shape: 141.4 kJ/mol

atom	x (Å)	y (Å)	z (Å)	Fx (kJ/mol/Å)	Fy (kJ/mol/Å)	Fz (kJ/mol/Å)
C1	-2.863	-0.511	1.576	-221.8	-88.3	10.2
C2	-1.622	-0.029	1.556	-50.0	-94.9	19.0
C3	-0.384	-0.842	1.749	-253.4	-415.2	-192.7
C4	0.260	-1.064	0.369	35.4	-145.9	-92.6
O5	0.319	-2.147	-0.243	-21.4	211.3	132.2
C6	0.891	0.189	-0.263	13.6	329.7	471.4
O7	0.973	1.181	0.593	-3.3	-351.8	-404.4
C8	1.467	0.124	-1.641	-234.8	-113.7	228.0
C9	1.751	1.380	-2.202	-86.0	515.6	-78.0
F10	0.498	2.138	-2.435	119.9	-132.5	7.1
H11	-3.088	-1.647	1.706	47.1	214.0	-10.3
H12	-3.800	0.182	1.478	195.0	-136.5	4.9
H13	-1.469	0.979	1.341	17.6	152.8	-10.5
H14	0.239	-0.449	2.444	199.9	141.1	173.1
H15	-0.701	-1.906	2.138	62.6	182.5	-81.2
H16	0.760	-0.485	-2.153	-55.5	-23.8	-100.8
H17	2.295	-0.488	-1.570	203.7	-120.6	12.0
H18	2.268	2.135	-1.566	1.9	-112.5	-18.1
H19	2.229	1.337	-3.153	29.8	-11.2	-69.2